# Bonds broken and formed (computed, isolated molecules, 298.15 K, bond dissociation enthalpies in kJ/mol, ±2 kJ/mol)

Cc1nc([N+](=O)[O-])c[nH]1 + CCl (chloromethane) -> CC (ethane) + O=[N+]([O-])c1c[nH]c(Cl)n1
Broken: C-C in Cc1nc([N+](=O)[O-])c[nH]1 468, C-Cl in CCl (chloromethane) 350
Formed: C-C in CC (ethane) 377, C-Cl in O=[N+]([O-])c1c[nH]c(Cl)n1 414
ΔH = 818 - 791 = 27 kJ/mol

Cc1ncc[nH]1 + N (ammonia) -> Cc1nc(N)c[nH]1 + [H][H] (hydrogen)
Broken: C-H in Cc1ncc[nH]1 492, N-H in N (ammonia) 449
Formed: C-N in Cc1nc(N)c[nH]1 452, H-H in [H][H] (hydrogen) 435
ΔH = 941 - 887 = 54 kJ/mol

Clc1c[nH]c(Br)n1 + CCl (chloromethane) -> C (methane) + Clc1nc(Br)[nH]c1Cl
Broken: H-C in Clc1c[nH]c(Br)n1 511, C-Cl in CCl (chloromethane) 350
Formed: H-C in C (methane) 438, C-Cl in Clc1nc(Br)[nH]c1Cl 426
ΔH = 861 - 864 = -3 kJ/mol